## Calculated heats of reaction (gas phase, 298.15 K, from a machine-learned potential, ±4 kJ/mol)

| reaction | reaction enthalpy (kJ/mol) | ΔG (kJ/mol) | log10 K |
| --- | --- | --- | --- |
| CC(C)c1cccc(OCc2ccccc2)c1 + nitric acid (O[N+](=O)[O-]) → CC(C)c1cccc(OCc2ccccc2)c1[N+](=O)[O-] + water (O) | -105 | -102 | 17.8 |
| CC(C)c1cccc(OCc2ccccc2)c1 + chlorine (ClCl) → CC(C)c1cc(Cl)cc(OCc2ccccc2)c1 + hydrogen chloride (Cl) | -125 | -122 | 21.5 |